Calculated deprotonation enthalpies (isolated molecules, 298.15 K, from a machine-learned potential, ±2 kJ/mol)

CC(=O)Nc1ccc(C(F)(F)F)cn1

ion formed: atom, deprotonation enthalpy (kJ/mol)
CC(=O)[N-]c1ccc(C(F)(F)F)cn1: N, 1431.9
[CH2-]C(=O)Nc1ccc(C(F)(F)F)cn1: C, 1492.0

CC(=O)Nc1cccc(C(=O)O)c1

CC(=O)Nc1cccc(C(=O)[O-])c1: O, 1409.3
CC(=O)[N-]c1cccc(C(=O)O)c1: N, 1431.3
[CH2-]C(=O)Nc1cccc(C(=O)O)c1: C, 1518.6